## Bond lengths and angles, computed (isolated molecules, atoms numbered as in the SMILES, hydrogens last)

### C=CO[C@H](C)/C=C/NC(C)=O

{"bond": "C1=C2", "length_angstrom": 1.330}
{"bond": "C2-O3", "length_angstrom": 1.359}
{"bond": "O3-C4", "length_angstrom": 1.436}
{"bond": "C4-C5", "length_angstrom": 1.513}
{"bond": "C4-C6", "length_angstrom": 1.494}
{"bond": "C6=C7", "length_angstrom": 1.334}
{"bond": "C7-N8", "length_angstrom": 1.391}
{"bond": "N8-C9", "length_angstrom": 1.374}
{"bond": "C9-C10", "length_angstrom": 1.507}
{"bond": "C9=O11", "length_angstrom": 1.214}

{"angle": "C1-C2-O3", "value_degrees": 122.0}
{"angle": "C2-O3-C4", "value_degrees": 114.9}
{"angle": "O3-C4-C5", "value_degrees": 105.6}
{"angle": "O3-C4-C6", "value_degrees": 110.8}
{"angle": "C5-C4-C6", "value_degrees": 112.6}
{"angle": "C4-C6-C7", "value_degrees": 122.2}
{"angle": "C6-C7-N8", "value_degrees": 124.5}
{"angle": "C7-N8-C9", "value_degrees": 122.2}
{"angle": "N8-C9-C10", "value_degrees": 115.0}
{"angle": "N8-C9-O11", "value_degrees": 122.1}
{"angle": "C10-C9-O11", "value_degrees": 122.8}

### CC(C)C[C@H](CN)C(F)(F)F

{"bond": "C1-C2", "length_angstrom": 1.524}
{"bond": "C2-C3", "length_angstrom": 1.524}
{"bond": "C2-C4", "length_angstrom": 1.527}
{"bond": "C4-C5", "length_angstrom": 1.529}
{"bond": "C5-C6", "length_angstrom": 1.531}
{"bond": "C6-N7", "length_angstrom": 1.460}
{"bond": "C5-C8", "length_angstrom": 1.512}
{"bond": "C8-F9", "length_angstrom": 1.339}
{"bond": "C8-F10", "length_angstrom": 1.344}
{"bond": "C8-F11", "length_angstrom": 1.342}

{"angle": "C1-C2-C3", "value_degrees": 110.3}
{"angle": "C1-C2-C4", "value_degrees": 109.2}
{"angle": "C3-C2-C4", "value_degrees": 112.2}
{"angle": "C2-C4-C5", "value_degrees": 114.3}
{"angle": "C4-C5-C6", "value_degrees": 113.7}
{"angle": "C4-C5-C8", "value_degrees": 110.4}
{"angle": "C6-C5-C8", "value_degrees": 111.2}
{"angle": "C5-C6-N7", "value_degrees": 112.2}
{"angle": "C5-C8-F9", "value_degrees": 111.8}
{"angle": "C5-C8-F10", "value_degrees": 112.8}
{"angle": "C5-C8-F11", "value_degrees": 111.8}
{"angle": "F9-C8-F10", "value_degrees": 106.8}
{"angle": "F9-C8-F11", "value_degrees": 106.7}
{"angle": "F10-C8-F11", "value_degrees": 106.5}

### CC(C)CNCCc1ccccc1

{"bond": "C1-C2", "length_angstrom": 1.523}
{"bond": "C2-C3", "length_angstrom": 1.524}
{"bond": "C2-C4", "length_angstrom": 1.522}
{"bond": "C4-N5", "length_angstrom": 1.454}
{"bond": "N5-C6", "length_angstrom": 1.453}
{"bond": "C6-C7", "length_angstrom": 1.526}
{"bond": "C7-C8", "length_angstrom": 1.505}
{"bond": "C8:C9", "length_angstrom": 1.396}
{"bond": "C9:C10", "length_angstrom": 1.389}
{"bond": "C10:C11", "length_angstrom": 1.392}
{"bond": "C11:C12", "length_angstrom": 1.390}
{"bond": "C12:C13", "length_angstrom": 1.392}
{"bond": "C13:C8", "length_angstrom": 1.395}

{"angle": "C1-C2-C3", "value_degrees": 110.5}
{"angle": "C1-C2-C4", "value_degrees": 109.7}
{"angle": "C3-C2-C4", "value_degrees": 111.6}
{"angle": "C2-C4-N5", "value_degrees": 112.4}
{"angle": "C4-N5-C6", "value_degrees": 112.3}
{"angle": "N5-C6-C7", "value_degrees": 110.8}
{"angle": "C6-C7-C8", "value_degrees": 111.9}
{"angle": "C7-C8-C9", "value_degrees": 120.5}
{"angle": "C7-C8-C13", "value_degrees": 121.0}
{"angle": "C9-C8-C13", "value_degrees": 118.5}
{"angle": "C8-C9-C10", "value_degrees": 120.9}
{"angle": "C9-C10-C11", "value_degrees": 120.1}
{"angle": "C10-C11-C12", "value_degrees": 119.6}
{"angle": "C11-C12-C13", "value_degrees": 120.1}

### COC(=O)c1cc(SC)cc([N+](=O)[O-])n1

{"bond": "C1-O2", "length_angstrom": 1.433}
{"bond": "O2-C3", "length_angstrom": 1.326}
{"bond": "C3=O4", "length_angstrom": 1.207}
{"bond": "C3-C5", "length_angstrom": 1.501}
{"bond": "C5:C6", "length_angstrom": 1.385}
{"bond": "C6:C7", "length_angstrom": 1.399}
{"bond": "C7-S8", "length_angstrom": 1.743}
{"bond": "S8-C9", "length_angstrom": 1.796}
{"bond": "C7:C10", "length_angstrom": 1.393}
{"bond": "C10:C11", "length_angstrom": 1.387}
{"bond": "C11-N12", "length_angstrom": 1.493}
{"bond": "N12=O13", "length_angstrom": 1.212}
{"bond": "N12-O14", "length_angstrom": 1.226}
{"bond": "C11:N15", "length_angstrom": 1.309}
{"bond": "N15:C5", "length_angstrom": 1.338}

{"angle": "C1-O2-C3", "value_degrees": 114.2}
{"angle": "O2-C3-O4", "value_degrees": 124.9}
{"angle": "O2-C3-C5", "value_degrees": 112.7}
{"angle": "O4-C3-C5", "value_degrees": 122.4}
{"angle": "C3-C5-C6", "value_degrees": 117.7}
{"angle": "C3-C5-N15", "value_degrees": 118.5}
{"angle": "C6-C5-N15", "value_degrees": 123.8}
{"angle": "C5-C6-C7", "value_degrees": 119.0}
{"angle": "C6-C7-S8", "value_degrees": 117.6}
{"angle": "C6-C7-C10", "value_degrees": 117.9}
{"angle": "S8-C7-C10", "value_degrees": 124.6}
{"angle": "C7-S8-C9", "value_degrees": 102.4}
{"angle": "C7-C10-C11", "value_degrees": 116.7}
{"angle": "C10-C11-N12", "value_degrees": 117.5}

### C#CCN(C)[C@H](OCC)[C@H](CS)c1nnnc(S(N)(=O)=O)c1N

{"bond": "C1#C2", "length_angstrom": 1.205}
{"bond": "C2-C3", "length_angstrom": 1.463}
{"bond": "C3-N4", "length_angstrom": 1.461}
{"bond": "N4-C5", "length_angstrom": 1.458}
{"bond": "N4-C6", "length_angstrom": 1.436}
{"bond": "C6-O7", "length_angstrom": 1.435}
{"bond": "O7-C8", "length_angstrom": 1.426}
{"bond": "C8-C9", "length_angstrom": 1.508}
{"bond": "C6-C10", "length_angstrom": 1.533}
{"bond": "C10-C11", "length_angstrom": 1.532}
{"bond": "C11-S12", "length_angstrom": 1.820}
{"bond": "C10-C13", "length_angstrom": 1.512}
{"bond": "C13:N14", "length_angstrom": 1.327}
{"bond": "N14:N15", "length_angstrom": 1.327}
{"bond": "N15:N16", "length_angstrom": 1.314}
{"bond": "N16:C17", "length_angstrom": 1.328}
{"bond": "C17-S18", "length_angstrom": 1.781}
{"bond": "S18-N19", "length_angstrom": 1.618}
{"bond": "S18=O20", "length_angstrom": 1.432}
{"bond": "S18=O21", "length_angstrom": 1.421}
{"bond": "C17:C22", "length_angstrom": 1.397}
{"bond": "C22-N23", "length_angstrom": 1.356}
{"bond": "C22:C13", "length_angstrom": 1.415}

{"angle": "C1-C2-C3", "value_degrees": 179.6}
{"angle": "C2-C3-N4", "value_degrees": 111.8}
{"angle": "C3-N4-C5", "value_degrees": 111.1}
{"angle": "C3-N4-C6", "value_degrees": 110.8}
{"angle": "C5-N4-C6", "value_degrees": 114.5}
{"angle": "N4-C6-O7", "value_degrees": 112.4}
{"angle": "N4-C6-C10", "value_degrees": 111.4}
{"angle": "O7-C6-C10", "value_degrees": 109.0}
{"angle": "C6-O7-C8", "value_degrees": 114.2}
{"angle": "O7-C8-C9", "value_degrees": 108.3}
{"angle": "C6-C10-C11", "value_degrees": 111.4}
{"angle": "C6-C10-C13", "value_degrees": 111.6}
{"angle": "C11-C10-C13", "value_degrees": 112.0}
{"angle": "C10-C11-S12", "value_degrees": 116.1}

### CC(=O)NC/C=C\C(F)F

{"bond": "C1-C2", "length_angstrom": 1.507}
{"bond": "C2=O3", "length_angstrom": 1.220}
{"bond": "C2-N4", "length_angstrom": 1.358}
{"bond": "N4-C5", "length_angstrom": 1.453}
{"bond": "C5-C6", "length_angstrom": 1.502}
{"bond": "C6=C7", "length_angstrom": 1.332}
{"bond": "C7-C8", "length_angstrom": 1.495}
{"bond": "C8-F9", "length_angstrom": 1.360}
{"bond": "C8-F10", "length_angstrom": 1.369}

{"angle": "C1-C2-O3", "value_degrees": 122.2}
{"angle": "C1-C2-N4", "value_degrees": 116.1}
{"angle": "O3-C2-N4", "value_degrees": 121.7}
{"angle": "C2-N4-C5", "value_degrees": 120.6}
{"angle": "N4-C5-C6", "value_degrees": 112.3}
{"angle": "C5-C6-C7", "value_degrees": 125.1}
{"angle": "C6-C7-C8", "value_degrees": 123.7}
{"angle": "C7-C8-F9", "value_degrees": 109.1}
{"angle": "C7-C8-F10", "value_degrees": 110.4}
{"angle": "F9-C8-F10", "value_degrees": 106.6}